# Computed deprotonation enthalpies (isolated molecules, 298.15 K, ±2 kJ/mol)

## O=C(C=C(O)C1CC1)CCl

{"ion_formed": "O=C(C=C([O-])C1CC1)CCl", "atom": "O", "deprotonation_enthalpy_kj_per_mol": 1403.2}
{"ion_formed": "O=C(C=C(O)C1CC1)[CH-]Cl", "atom": "C", "deprotonation_enthalpy_kj_per_mol": 1463.3}

## O=C(C=C(O)C1CC1)CO

{"ion_formed": "O=C(C=C([O-])C1CC1)CO", "atom": "O", "deprotonation_enthalpy_kj_per_mol": 1391.8}
{"ion_formed": "O=C(C=C(O)C1CC1)[CH-]O", "atom": "C", "deprotonation_enthalpy_kj_per_mol": 1467.8}

## O=C(C=C(O)C1CCC1)CC1CCC1

{"ion_formed": "O=C(C=C([O-])C1CCC1)CC1CCC1", "atom": "O", "deprotonation_enthalpy_kj_per_mol": 1429.6}

## O=C(C=C(O)C1CO1)CCCO

{"ion_formed": "O=C(C=C([O-])C1CO1)CCCO", "atom": "O", "deprotonation_enthalpy_kj_per_mol": 1384.9}
{"ion_formed": "O=C(C=C(O)C1CO1)CCC[O-]", "atom": "O", "deprotonation_enthalpy_kj_per_mol": 1522.4}

## O=C(C=C(O)CCO)CCCl

{"ion_formed": "O=C(C=C([O-])CCO)CCCl", "atom": "O", "deprotonation_enthalpy_kj_per_mol": 1379.1}

## O=C(C=C(O)CCl)CBr

{"ion_formed": "O=C(C=C([O-])CCl)CBr", "atom": "O", "deprotonation_enthalpy_kj_per_mol": 1375.8}
{"ion_formed": "O=C(C=C(O)CCl)[CH-]Br", "atom": "C", "deprotonation_enthalpy_kj_per_mol": 1428.1}